Calculated reaction enthalpies from bond strengths (gas phase, 298.15 K, bond dissociation enthalpies in kcal/mol, ±0.5 kcal/mol)

CC(=O)CC(C)(C)CO + [H][H] (hydrogen) → CC(=O)CC(C)CO + C (methane); broken C-C in CC(=O)CC(C)(C)CO 87.2, H-H in [H][H] (hydrogen) 104.1; formed C-H in CC(=O)CC(C)CO 96.7, C-H in C (methane) 104.7; ΔH 191.3 - 201.4 = -10.1 kcal/mol

C=Cc1ccc(OC(C)=O)nn1 + OO (hydrogen peroxide) → CC(=O)OO (peracetic acid) + C=Cc1ccc(O)nn1; broken O-C in C=Cc1ccc(OC(C)=O)nn1 98.8, O-O in OO (hydrogen peroxide) 50.1; formed O-O in CC(=O)OO (peracetic acid) 45.8, C-O in C=Cc1ccc(O)nn1 115.9; ΔH 148.9 - 161.7 = -12.8 kcal/mol